Deprotonation enthalpies, computed (gas phase, 298.15 K, ±0.02 eV):

C#CC(C)C#N:

ion formed: atom | deprotonation enthalpy (eV)
C#C[C-](C)C#N: C | 15.290
[C-]#CC(C)C#N: C | 15.944

C#CCC(C#N)C(=O)OC:

C#CC[C-](C#N)C(=O)OC: C | 14.623
[C-]#CCC(C#N)C(=O)OC: C | 15.885

C#CCC(C#N)Cc1ccncc1:

C#CC[C-](C#N)Cc1ccncc1: C | 15.673
[C-]#CCC(C#N)Cc1ccncc1: C | 15.737